## Conformers, computed (gas phase, atoms numbered as in the SMILES, hydrogens last, ±0.4 kJ/mol)

### COc1ccc([SiH2]CC#N)cc1

| conformer | shape | energy above the lowest (kJ/mol) |
| --- | --- | --- |
| 1 | C1-O2-C3-C4 0°; C5-C6-Si7-C8 71°; C6-Si7-C8-C9 -61° | 0.00 |
| 2 | C1-O2-C3-C4 180°; C5-C6-Si7-C8 -67°; C6-Si7-C8-C9 61° | 0.65 |
| 3 | C1-O2-C3-C4 179°; C5-C6-Si7-C8 85°; C6-Si7-C8-C9 180° | 3.20 |

### COc1ccc([SiH2]CC2CCC2)cc1

| conformer | shape | energy above the lowest (kJ/mol) |
| --- | --- | --- |
| 1 | C1-O2-C3-C4 -179°; C5-C6-Si7-C8 -62°; C6-Si7-C8-C9 -58°; Si7-C8-C9-C10 -66° | 0.00 |
| 2 | C1-O2-C3-C4 179°; C5-C6-Si7-C8 56°; C6-Si7-C8-C9 60°; Si7-C8-C9-C10 -70° | 0.02 |
| 3 | C1-O2-C3-C4 179°; C5-C6-Si7-C8 96°; C6-Si7-C8-C9 -59°; Si7-C8-C9-C10 -68° | 0.19 |
| 4 | C1-O2-C3-C4 179°; C5-C6-Si7-C8 108°; C6-Si7-C8-C9 -61°; Si7-C8-C9-C10 176° | 0.28 |
| 5 | C1-O2-C3-C4 -1°; C5-C6-Si7-C8 92°; C6-Si7-C8-C9 180°; Si7-C8-C9-C10 172° | 2.44 |

### COc1ccc([SiH2]CC=O)cc1

| conformer | shape | energy above the lowest (kJ/mol) |
| --- | --- | --- |
| 1 | C1-O2-C3-C4 179°; C5-C6-Si7-C8 -160°; C6-Si7-C8-C9 -78°; Si7-C8-C9-O10 100° | 0.00 |
| 2 | C1-O2-C3-C4 1°; C5-C6-Si7-C8 40°; C6-Si7-C8-C9 -78°; Si7-C8-C9-O10 99° | 0.50 |
| 3 | C1-O2-C3-C4 180°; C5-C6-Si7-C8 81°; C6-Si7-C8-C9 54°; Si7-C8-C9-O10 95° | 0.83 |
| 4 | C1-O2-C3-C4 0°; C5-C6-Si7-C8 90°; C6-Si7-C8-C9 51°; Si7-C8-C9-O10 94° | 1.23 |
| 5 | C1-O2-C3-C4 0°; C5-C6-Si7-C8 -85°; C6-Si7-C8-C9 -178°; Si7-C8-C9-O10 -96° | 2.40 |

### COc1ccc([SiH2]CCC#N)cc1

| conformer | shape | energy above the lowest (kJ/mol) |
| --- | --- | --- |
| 1 | C1-O2-C3-C4 0°; C5-C6-Si7-C8 94°; C6-Si7-C8-C9 -43°; Si7-C8-C9-C10 -58° | 0.00 |
| 2 | C1-O2-C3-C4 -1°; C5-C6-Si7-C8 87°; C6-Si7-C8-C9 44°; Si7-C8-C9-C10 59° | 0.88 |
| 3 | C1-O2-C3-C4 0°; C5-C6-Si7-C8 72°; C6-Si7-C8-C9 56°; Si7-C8-C9-C10 -179° | 1.74 |
| 4 | C1-O2-C3-C4 -1°; C5-C6-Si7-C8 89°; C6-Si7-C8-C9 180°; Si7-C8-C9-C10 180° | 4.08 |
| 5 | C1-O2-C3-C4 -2°; C5-C6-Si7-C8 -126°; C6-Si7-C8-C9 -179°; Si7-C8-C9-C10 178° | 4.46 |